**Conformers (computed, gas phase, atoms numbered as in the SMILES, hydrogens last, machine-learned potential, ±0.4 kJ/mol)**

**O=C[C@@]12CCSC[C@H]1CC[C@H](Cl)CC2**

conformer: shape | relative energy (kJ/mol)
- 1: O1-C2-C3-C4 -129°; C2 on C3 axial; C14 on C3 equatorial; C9 on C8 equatorial | 0.0
- 2: O1-C2-C3-C4 -115°; C2 on C3 axial; C14 on C3 equatorial; C9 on C8 equatorial | 1.2
- 3: O1-C2-C3-C4 -124°; C2 on C3 axial; C14 on C3 equatorial; C9 on C8 equatorial | 1.5
- 4: O1-C2-C3-C4 78°; C2 on C3 axial; C14 on C3 equatorial; C9 on C8 equatorial | 7.2
- 5: O1-C2-C3-C4 68°; C2 on C3 axial; C14 on C3 equatorial; C9 on C8 equatorial | 7.3

**O=C[C@@]12CNCO[C@@]1(OC(F)(F)F)CC[C@@H]2[C@H](CO)B(O)O**

- 1: O1-C2-C3-C4 8°; O7-C8-O9-C10 73°; C8-O9-C10-F11 85°; C15-C16-C17-C18 173°; C16-C17-C18-O19 166°; C2 on C3 axial; C16 on C3 equatorial; O9 on C8 axial; C14 on C8 equatorial; hydrogen bond N5-H···O1 2.28 Å; hydrogen bond O21-H···O19 1.97 Å | 0.0
- 2: O1-C2-C3-C4 6°; O7-C8-O9-C10 75°; C8-O9-C10-F11 88°; C15-C16-C17-C18 159°; C16-C17-C18-O19 -63°; C2 on C3 axial; C16 on C3 equatorial; O9 on C8 axial; C14 on C8 equatorial; hydrogen bond N5-H···O1 2.27 Å; hydrogen bond O21-H···O19 1.92 Å | 1.7
- 3: O1-C2-C3-C4 80°; O7-C8-O9-C10 72°; C8-O9-C10-F11 -36°; C15-C16-C17-C18 -57°; C16-C17-C18-O19 169°; C2 on C3 axial; C16 on C3 equatorial; O9 on C8 axial; C14 on C8 equatorial; hydrogen bond O21-H···O19 1.91 Å; hydrogen bond O22-H···O1 2.11 Å | 5.0
- 4: O1-C2-C3-C4 81°; O7-C8-O9-C10 69°; C8-O9-C10-F11 73°; C15-C16-C17-C18 71°; C16-C17-C18-O19 174°; C2 on C3 axial; C16 on C3 equatorial; O9 on C8 axial; C14 on C8 equatorial | 20.1
- 5: O1-C2-C3-C4 154°; O7-C8-O9-C10 41°; C8-O9-C10-F11 164°; C15-C16-C17-C18 161°; C16-C17-C18-O19 -179° | 34.0

**O=C[C@@]12CNCO[C@@]1(OC(F)(F)F)CC[C@H]2[C@@H](CO)B(O)O**

- 1: O1-C2-C3-C4 13°; O7-C8-O9-C10 77°; C8-O9-C10-F11 -37°; C15-C16-C17-C18 174°; C16-C17-C18-O19 51°; C2 on C3 axial; C16 on C3 equatorial; O9 on C8 axial; C14 on C8 equatorial; hydrogen bond O19-H···O21 2.10 Å | 0.0
- 2: O1-C2-C3-C4 -171°; O7-C8-O9-C10 79°; C8-O9-C10-F11 -157°; C15-C16-C17-C18 -66°; C16-C17-C18-O19 -174°; C2 on C3 axial; C16 on C3 equatorial; O9 on C8 axial; C14 on C8 equatorial | 24.4
- 3: O1-C2-C3-C4 -171°; O7-C8-O9-C10 79°; C8-O9-C10-F11 84°; C15-C16-C17-C18 -66°; C16-C17-C18-O19 -56°; C2 on C3 axial; C16 on C3 equatorial; O9 on C8 axial; C14 on C8 equatorial | 25.4

**O=C[C@@]12CNCO[C@@]1(OC(F)(F)F)CC[C@H]2[C@H](CO)B(O)O**

- 1: O1-C2-C3-C4 44°; O7-C8-O9-C10 78°; C8-O9-C10-F11 -37°; C15-C16-C17-C18 -59°; C16-C17-C18-O19 -179°; C2 on C3 axial; C16 on C3 equatorial; O9 on C8 axial; C14 on C8 equatorial; hydrogen bond O19-H···O22 2.20 Å; hydrogen bond O21-H···O1 1.89 Å | 0.0
- 2: O1-C2-C3-C4 44°; O7-C8-O9-C10 78°; C8-O9-C10-F11 -37°; C15-C16-C17-C18 -59°; C16-C17-C18-O19 175°; C2 on C3 axial; C16 on C3 equatorial; O9 on C8 axial; C14 on C8 equatorial; hydrogen bond O22-H···O1 2.05 Å | 7.3
- 3: O1-C2-C3-C4 50°; O7-C8-O9-C10 79°; C8-O9-C10-F11 -37°; C15-C16-C17-C18 -61°; C16-C17-C18-O19 70°; C2 on C3 axial; C16 on C3 equatorial; O9 on C8 axial; C14 on C8 equatorial; hydrogen bond O22-H···O1 1.97 Å | 23.4
- 4: O1-C2-C3-C4 -152°; O7-C8-O9-C10 79°; C8-O9-C10-F11 85°; C15-C16-C17-C18 -61°; C16-C17-C18-O19 -173°; C2 on C3 axial; C16 on C3 equatorial; O9 on C8 axial; C14 on C8 equatorial | 31.0